Computed enthalpies of isomers (gas phase, 298.15 K)

C6H8N2O2 (±1.9 kJ/mol):

isomer: relative enthalpy (kJ/mol)
CC(=O)Cc1cc(N)on1: 112.2
COc1cc(C(C)=O)[nH]n1: 73.1
COC(=O)c1cc(C)n[nH]1: 8.5
CCc1cc(C(N)=O)on1: 62.9
CC(=O)Nc1ccc(N)o1: 8.6
CN(C)c1cc(C=O)on1: 202.3
NCc1cocc1C(N)=O: 0.0
CC(=O)Nc1cocc1N: 28.0

C11H11N3 (±3 kJ/mol):

C#Cc1nc2ccc(N(C)C)cc2[nH]1: 226.8
C#Cc1ccc2nc(N(C)C)[nH]c2c1: 189.2
CC(C)c1nc2ccc(C#N)cc2[nH]1: 0.0

C8H10O3 (±0.9 kJ/mol):

O=C[C@@H]1C(=O)OC[C@@H]1C1CC1: 9.3
O=C[C@@H]1C(=O)OC[C@H]1C1CC1: 0.0

C5H10O2S (±1.5 kJ/mol):

OC[C@@H]1CSC[C@@H]1O: 0.0
CCO[C@@H]1COSC1: 119.9